## Conformers (calculated, gas phase, atoms numbered as in the SMILES, hydrogens last, ±0.1 kcal/mol)

### O=C(O)[C@H]1CCC(=O)[C@H](C2CC2)C1

{"conformer": "1", "shape": "O1-C2-O3-H14 -1°; O1-C2-C4-C5 -128°; C7-C9-C10-C11 158°", "energy_above_the_lowest_kcal_per_mol": 0.00}
{"conformer": "2", "shape": "O1-C2-O3-H14 1°; O1-C2-C4-C5 3°; C7-C9-C10-C11 87°", "energy_above_the_lowest_kcal_per_mol": 0.03}
{"conformer": "3", "shape": "O1-C2-O3-H14 1°; O1-C2-C4-C5 -106°; C7-C9-C10-C11 147°", "energy_above_the_lowest_kcal_per_mol": 0.85}
{"conformer": "4", "shape": "O1-C2-O3-H14 -1°; O1-C2-C4-C5 -134°; C7-C9-C10-C11 -103°", "energy_above_the_lowest_kcal_per_mol": 1.97}

### N#CC[C@H](O)[C@@H](O)C(F)(F)F

{"conformer": "1", "shape": "C2-C3-C4-O5 -175°; C3-C4-O5-H15 167°; C3-C4-C6-O7 70°; C4-C6-O7-H17 40°; C4-C6-C8-F9 -180°; hydrogen bond O7-H···O5 2.18 Å", "energy_above_the_lowest_kcal_per_mol": 0.00}
{"conformer": "2", "shape": "C2-C3-C4-O5 -56°; C3-C4-O5-H15 61°; C3-C4-C6-O7 68°; C4-C6-O7-H17 50°; C4-C6-C8-F9 -70°", "energy_above_the_lowest_kcal_per_mol": 0.75}
{"conformer": "3", "shape": "C2-C3-C4-O5 68°; C3-C4-O5-H15 -172°; C3-C4-C6-O7 176°; C4-C6-O7-H17 -169°; C4-C6-C8-F9 -169°; hydrogen bond O5-H···O7 2.18 Å", "energy_above_the_lowest_kcal_per_mol": 0.85}
{"conformer": "4", "shape": "C2-C3-C4-O5 -174°; C3-C4-O5-H15 -83°; C3-C4-C6-O7 70°; C4-C6-O7-H17 -177°; C4-C6-C8-F9 -61°; hydrogen bond O5-H···O7 2.21 Å", "energy_above_the_lowest_kcal_per_mol": 0.92}
{"conformer": "5", "shape": "C2-C3-C4-O5 75°; C3-C4-O5-H15 -100°; C3-C4-C6-O7 90°; C4-C6-O7-H17 -83°; C4-C6-C8-F9 178°; hydrogen bond O5-H···O7 2.04 Å", "energy_above_the_lowest_kcal_per_mol": 1.62}

17
N#CC[C@H](O)[C@@H](O)C(F)(F)F conformer 1, 0.00 kcal/mol
N -0.809 -3.193 -1.023
C -0.053 -2.320 -1.079
C 0.861 -1.183 -1.125
C 0.171 0.106 -0.690
O 1.138 1.124 -0.889
C -0.226 0.037 0.789
O 0.902 0.068 1.613
C -1.187 1.160 1.157
F -1.532 1.118 2.435
F -2.303 1.082 0.423
F -0.647 2.372 0.924
H 1.712 -1.377 -0.473
H 1.231 -1.057 -2.141
H -0.714 0.273 -1.305
H 0.705 1.979 -0.823
H -0.765 -0.891 0.986
H 1.515 0.702 1.220

17
N#CC[C@H](O)[C@@H](O)C(F)(F)F conformer 2, 0.75 kcal/mol
N -3.426 0.036 -1.691
C -2.292 0.247 -1.618
C -0.864 0.471 -1.412
C -0.404 -0.263 -0.148
O -1.158 0.135 0.977
C 1.041 0.121 0.156
O 1.142 1.459 0.550
C 1.687 -0.788 1.199
F 1.186 -0.607 2.417
F 2.998 -0.559 1.264
F 1.520 -2.076 0.869
H -0.314 0.111 -2.281
H -0.678 1.538 -1.300
H -0.475 -1.341 -0.306
H -2.084 -0.078 0.830
H 1.640 -0.001 -0.747
H 0.482 1.595 1.240

17
N#CC[C@H](O)[C@@H](O)C(F)(F)F conformer 3, 0.85 kcal/mol
N -2.596 0.014 -1.835
C -2.047 -0.494 -0.954
C -1.310 -1.116 0.145
C -0.386 -0.132 0.852
O -1.215 0.794 1.512
C 0.560 0.628 -0.074
O 1.245 1.533 0.763
C 1.566 -0.265 -0.785
F 2.496 0.482 -1.390
F 2.195 -1.092 0.050
F 0.974 -1.007 -1.724
H -0.750 -1.964 -0.243
H -2.021 -1.485 0.882
H 0.221 -0.689 1.571
H -0.646 1.491 1.854
H -0.017 1.144 -0.846
H 1.729 2.160 0.221

17
N#CC[C@H](O)[C@@H](O)C(F)(F)F conformer 4, 0.92 kcal/mol
N 1.437 1.442 2.714
C 0.700 0.629 2.351
C -0.225 -0.370 1.821
C -0.744 0.010 0.426
O -1.727 -0.911 0.030
C 0.408 0.074 -0.571
O 0.845 -1.252 -0.763
C 0.019 0.697 -1.903
F -0.940 0.041 -2.542
F -0.378 1.959 -1.733
F 1.094 0.713 -2.710
H -1.079 -0.465 2.488
H 0.280 -1.334 1.772
H -1.220 0.988 0.476
H -1.277 -1.677 -0.341
H 1.199 0.711 -0.166
H 1.606 -1.255 -1.349

### CCc1cc(N(C)C)cc(S(C)(=O)=O)c1

{"conformer": "1", "shape": "C1-C2-C3-C4 -94°; C4-C5-N6-C7 -17°; C9-C10-S11-C12 93°", "energy_above_the_lowest_kcal_per_mol": 0.00}
{"conformer": "2", "shape": "C1-C2-C3-C4 -89°; C4-C5-N6-C7 -17°; C9-C10-S11-C12 -91°", "energy_above_the_lowest_kcal_per_mol": 0.04}
{"conformer": "3", "shape": "C1-C2-C3-C4 9°; C4-C5-N6-C7 -18°; C9-C10-S11-C12 -90°", "energy_above_the_lowest_kcal_per_mol": 0.90}

### O=C(Nc1ccccn1)c1ccc2ncncc2n1

{"conformer": "1", "shape": "O1-C2-N3-C4 0°; C2-N3-C4-C5 0°; O1-C2-C10-C11 0°", "energy_above_the_lowest_kcal_per_mol": 0.00}
{"conformer": "2", "shape": "O1-C2-N3-C4 0°; C2-N3-C4-C5 -179°; O1-C2-C10-C11 0°; hydrogen bond N3-H···N19 2.10 Å", "energy_above_the_lowest_kcal_per_mol": 7.43}